**Computed tautomeric equilibria (gas phase, 298.15 K, machine-learned potential, ±0.5 kcal/mol)**

| tautomer A | tautomer B | ΔH (A to B) (kcal/mol) | ΔG (A to B) (kcal/mol) | B at equilibrium (%) |
| --- | --- | --- | --- | --- |
| C=CCCC(=NO)C(C)=O | C=CCCC(N=O)C(=C)O | 31.9 | 31.7 | <1 |
| C=CCCC(=NO)C(C)=O | C=CCCC(N=O)C(C)=O | 20.4 | 20.3 | <1 |
| C=CCCC(=NO)C(C)=O | C=CCCC(N=O)=C(C)O | 17.6 | 17.8 | <1 |
| C=CCCC(=NO)C(C)=O | C=CCCC(=NO)C(=C)O | 9.5 | 10.0 | <1 |
| C=CCCC(=NO)c1ccco1 | C=CCCC(N=O)c1ccco1 | 18.9 | 18.4 | <1 |
| C=CCCC(C#CC)=NO | C=CCCC(C#CC)N=O | 18.8 | 18.4 | <1 |
| C=CCCC(CCl)=NO | C=CCCC(CCl)N=O | 17.4 | 17.4 | <1 |
| CC#CC(CCC#N)=NO | CC#CC(CCC#N)N=O | 19.3 | 19.3 | <1 |
| CC#CCC(=NO)C(C)C | CC#CCC(N=O)C(C)C | 17.2 | 16.7 | <1 |